Computed positions (Å), a relaxed molecule. Atoms in the order of the SMILES, hydrogens last

CC(=O)[C@H]1CCC=C[C@H]1c1ccc(C#N)cc1:

Double bonds: C2=O3, C7=C8
Triple bond: C14#N15
Aromatic bonds: C10:C11, C10:C17, C11:C12, C12:C13, C13:C16, C16:C17

atom,x (Å),y (Å),z (Å)
C1,-1.401,1.050,-1.958
C2,-1.970,0.883,-0.576
O3,-2.585,1.774,-0.029
C4,-1.731,-0.423,0.170
C5,-1.370,-1.626,-0.694
C6,-1.364,-2.892,0.156
C7,-0.651,-2.692,1.459
C8,-0.330,-1.493,1.951
C9,-0.665,-0.193,1.275
C10,0.571,0.515,0.754
C11,0.636,1.911,0.795
C12,1.727,2.590,0.274
C13,2.778,1.873,-0.299
C14,3.909,2.567,-0.843
N15,4.824,3.124,-1.284
C16,2.734,0.480,-0.333
C17,1.639,-0.189,0.195
H18,-1.590,2.061,-2.306
H19,-1.855,0.332,-2.642
H20,-0.329,0.851,-1.948
H21,-2.667,-0.636,0.694
H22,-0.387,-1.478,-1.145
H23,-2.081,-1.735,-1.513
H24,-0.900,-3.713,-0.393
H25,-2.394,-3.208,0.355
H26,-0.394,-3.578,2.028
H27,0.207,-1.424,2.888
H28,-1.122,0.474,2.009
H29,-0.183,2.467,1.231
H30,1.770,3.670,0.310
H31,3.556,-0.071,-0.768
H32,1.619,-1.270,0.186